**Computed conformers (isolated molecules, atoms numbered as in the SMILES, hydrogens last, from a machine-learned potential, ±0.4 kJ/mol)**

**c1cc(O[C@H]2CCCC[C@H]3[C@@H]4SCCC[C@@H]4[C@H]32)ncn1**

conformer: shape | ΔE (kJ/mol)
- 1: C2-C3-O4-C5 174°; C3-O4-C5-C6 159°; C10 on C11 axial; C17 on C16 axial | 0.00
- 2: C2-C3-O4-C5 179°; C3-O4-C5-C6 145° | 0.75
- 3: C2-C3-O4-C5 -179°; C3-O4-C5-C6 79°; C10 on C11 axial; C17 on C16 axial | 1.12
- 4: C2-C3-O4-C5 177°; C3-O4-C5-C6 155° | 5.84
- 5: C2-C3-O4-C5 -177°; C3-O4-C5-C6 81° | 6.26

**c1cc(O[C@H]2CCCC[C@@H]3[C@H]4SCCC[C@H]4[C@H]32)ncn1**

- 1: C2-C3-O4-C5 180°; C3-O4-C5-C6 86° | 0.00
- 2: C2-C3-O4-C5 179°; C3-O4-C5-C6 83° | 5.03
- 3: C2-C3-O4-C5 -180°; C3-O4-C5-C6 82°; C10 on C11 axial; C17 on C16 equatorial | 15.24

**c1cc(O[C@H]2CCN[C@H]3CCNC[C@H]32)ccn1**

- 1: C2-C3-O4-C5 172°; C3-O4-C5-C6 164°; O4 on C5 equatorial; C10 on C9 equatorial; C13 on C14 axial; N8 on C9 axial; C5 on C14 equatorial | 0.00
- 2: C2-C3-O4-C5 -6°; C3-O4-C5-C6 161°; O4 on C5 equatorial; C10 on C9 equatorial; C13 on C14 axial; N8 on C9 axial; C5 on C14 equatorial | 0.05
- 3: C2-C3-O4-C5 -3°; C3-O4-C5-C6 83°; O4 on C5 axial; C10 on C9 axial; C13 on C14 equatorial; N8 on C9 equatorial; C5 on C14 axial | 12.20
- 4: C2-C3-O4-C5 173°; C3-O4-C5-C6 164° | 13.58
- 5: C2-C3-O4-C5 -177°; C3-O4-C5-C6 78° | 14.84

**c1cc(O[C@H]2CCN[C@@H]3CCNC[C@H]32)ccn1**

- 1: C2-C3-O4-C5 -178°; C3-O4-C5-C6 78°; O4 on C5 axial; C10 on C9 equatorial; C13 on C14 equatorial; N8 on C9 equatorial; C5 on C14 equatorial | 0.00
- 2: C2-C3-O4-C5 -175°; C3-O4-C5-C6 137°; O4 on C5 axial; C10 on C9 equatorial; C13 on C14 equatorial; N8 on C9 equatorial; C5 on C14 equatorial | 6.83
- 3: C2-C3-O4-C5 -179°; C3-O4-C5-C6 80° | 25.92
- 4: C2-C3-O4-C5 -2°; C3-O4-C5-C6 76° | 26.50

**c1cc(O[C@H]2CNC[C@H]3NCNC[C@@H]32)cs1**

- 1: C2-C3-O4-C5 -177°; C3-O4-C5-C6 79°; O4 on C5 equatorial; N10 on C9 equatorial; C13 on C14 equatorial; C8 on C9 equatorial; C5 on C14 equatorial | 0.00
- 2: C2-C3-O4-C5 12°; C3-O4-C5-C6 74°; O4 on C5 equatorial; N10 on C9 equatorial; C13 on C14 equatorial; C8 on C9 equatorial; C5 on C14 equatorial | 6.17
- 3: C2-C3-O4-C5 2°; C3-O4-C5-C6 79°; O4 on C5 equatorial; N10 on C9 equatorial; C13 on C14 equatorial; C8 on C9 equatorial; C5 on C14 equatorial | 6.38
- 4: C2-C3-O4-C5 64°; C3-O4-C5-C6 76°; O4 on C5 equatorial; N10 on C9 equatorial; C13 on C14 equatorial; C8 on C9 equatorial; C5 on C14 equatorial | 9.66
- 5: C2-C3-O4-C5 180°; C3-O4-C5-C6 80°; O4 on C5 equatorial; N10 on C9 equatorial; C13 on C14 equatorial; C8 on C9 equatorial; C5 on C14 equatorial | 14.20

**c1cc(O[C@H]2CNC[C@@H]3NCNC[C@H]32)cs1**

- 1: C2-C3-O4-C5 -177°; C3-O4-C5-C6 72° | 0.00
- 2: C2-C3-O4-C5 -179°; C3-O4-C5-C6 74° | 2.77
- 3: C2-C3-O4-C5 -176°; C3-O4-C5-C6 77° | 8.85
- 4: C2-C3-O4-C5 -12°; C3-O4-C5-C6 149° | 9.61
- 5: C2-C3-O4-C5 -45°; C3-O4-C5-C6 141° | 10.82